# Isomers, computed (isolated molecules, 298.15 K)

## C11H12BrF3N2O2S (±0.3 kcal/mol)

isomer: ΔH relative to the lowest isomer listed (kcal/mol)
CS[C@@H](O)[C@H](N)c1c(C(N)=O)ccc(Br)c1C(F)(F)F: 0.0
CS[C@@H](O)[C@@H](N)c1c(C(N)=O)ccc(Br)c1C(F)(F)F: 2.0

## C6H10FNO2S (±0.2 kcal/mol)

CS[C@]1(F)[C@@H](C(=O)O)C[C@@H]1N: 0.0
CS[C@@]1(F)[C@@H](C(=O)O)C[C@@H]1N: 0.7
CS[C@@]1(F)[C@@H](N)C[C@H]1C(=O)O: 0.9
CS[C@@]1(F)[C@H](N)C[C@@H]1C(=O)O: 1.1

## C13H11NO4 (±0.3 kcal/mol)

COC(=O)[C@@H]1C(=O)OC[C@H]1c1ccc(C#N)cc1: 0.0
COC(=O)[C@@H]1C(=O)OC[C@@H]1c1ccc(C#N)cc1: 1.3

## C6H9NO3 (±0.2 kcal/mol)

CC(=O)[C@@H]1NC(=O)[C@@H]1CO: 0.0
CC(=O)[C@@H]1NC(=O)[C@H]1CO: 0.2

## C6H9ClO2 (±0.19 kcal/mol)

CC(=O)O/C=C\CCCl: 0.0
CC(=O)O/C=C/CCCl: 0.3

## C17H25N3SSi (±0.3 kcal/mol)

Cc1ccccc1/C(=C\c1nnsn1)[Si](C)(C)CC(C)(C)C: 0.0
Cc1ccccc1/C(=C/c1nnsn1)[Si](C)(C)CC(C)(C)C: 0.5

## C8H12O3 (±0.5 kcal/mol)

C=C(C)/C(O)=C/C(=O)CCO: 0.0
O=C(O)C[C@@H](O)/C=C\C1CC1: 7.9
O=C(/C=C(\O)CO)CC1CC1: 14.8
CC(=O)OCC=C=CCCO: 21.8
C=C(C)COC(=O)C[C@@H]1CO1: 23.8
O=C(C[C@@H]1CO1)[C@@H](O)C1CC1: 39.9

## C8H11NO3 (±0.2 kcal/mol)

CC#C/C=N\OC(=O)CCCO: 0.0
CC#C/C=N/OC(=O)CCCO: 0.2